Computed electron affinities of radicals (gas phase, 298.15 K, ±0.4 kcal/mol):

radical: anion | electron affinity (kcal/mol)
[NH]C(=O)NC1CO1: [NH-]C(=O)NC1CO1 | 66.0
NC(=O)[N]C1CO1: NC(=O)[N-]C1CO1 | 64.1
[NH]C(=O)NCC(=O)O: [NH-]C(=O)NCC(=O)O | 80.3
NC(=O)[N]CC(=O)O: NC(=O)[N-]CC(=O)O | 78.6
NC(=O)N[CH]C(=O)O: NC(=O)N[CH-]C(=O)O | 44.0
NC(=O)NCC([O])=O: NC(=O)NCC(=O)[O-] | 93.9
[NH]C(=O)NCCO: [NH-]C(=O)NCCO | 70.0
NC(=O)[N]CCO: NC(=O)[N-]CCO | 64.6
[NH]C(=O)NCO: [NH-]C(=O)NCO | 67.5
NC(=O)[N]CO: NC(=O)[N-]CO | 64.2
NC(=O)NC[O]: NC(=O)NC[O-] | 65.4
[NH]C(=O)NCl: [NH-]C(=O)NCl | 72.7
NC(=O)[N]Cl: NC(=O)[N-]Cl | 64.3
NC(=O)[N]O: NC(=O)[N-]O | 45.6
NC(=O)N[O]: NC(=O)N[O-] | 34.1